Tautomeric equilibria, calculated (isolated molecules, 298.15 K, machine-learned potential, ±1.7 kJ/mol)

tautomer A: tautomer B | ΔH (A to B) (kJ/mol) | ΔG (A to B) (kJ/mol)
C=Cc1ccnc(C)n1: C=CC1=CC=NC(=C)N1 | 101 | 101
C=Cc1ccnc(C)n1: C=CC1=NC(=C)NC=C1 | 99 | 100
C=Cc1ccnc(S)n1: C=Cc1ccnc(=S)[nH]1 | 32 | 31
C=Cc1ccnc(S)n1: C=Cc1cc[nH]c(=S)n1 | 29 | 29
C=Cc1nccc(O)n1: C=Cc1nc(=O)cc[nH]1 | 36 | 34
C=Cc1nccc(O)n1: C=Cc1nccc(=O)[nH]1 | -1 | -2